## Conformers (computed, isolated molecules, atoms numbered as in the SMILES, hydrogens last, ±0.004 eV)

### CC(C)[C@@H]1C[C@H](C(N)=O)[C@H](Cl)N1

{"conformer": "1", "shape": "C1-C2-C4-C5 -63°; C5-C6-C7-N8 -149°; C6-C7-N8-H24 34°", "relative_energy_ev": 0.000}
{"conformer": "2", "shape": "C1-C2-C4-C5 176°; C5-C6-C7-N8 -29°; C6-C7-N8-H24 -169°", "relative_energy_ev": 0.020}
{"conformer": "3", "shape": "C1-C2-C4-C5 -64°; C5-C6-C7-N8 -154°; C6-C7-N8-H24 174°", "relative_energy_ev": 0.060}
{"conformer": "4", "shape": "C1-C2-C4-C5 -66°; C5-C6-C7-N8 -6°; C6-C7-N8-H24 -170°", "relative_energy_ev": 0.068}
{"conformer": "5", "shape": "C1-C2-C4-C5 -172°; C5-C6-C7-N8 -152°; C6-C7-N8-H24 34°", "relative_energy_ev": 0.074}

### CC(C)[C@@H]1C[C@@H]([C@@H](O)CCO)[C@@H](C(C)(C)C)[C@@H]2CC[C@H](Cl)[C@@H]2CN1

{"conformer": "1", "shape": "C1-C2-C4-C5 60°; C5-C6-C7-O8 -174°; C6-C7-O8-H37 167°; C6-C7-C9-C10 175°; C7-C9-C10-O11 62°; hydrogen bond O8-H···O11 1.94 Å", "relative_energy_ev": 0.000}
{"conformer": "2", "shape": "C1-C2-C4-C5 56°; C5-C6-C7-O8 -173°; C6-C7-O8-H37 76°; C6-C7-C9-C10 -56°; C7-C9-C10-O11 -57°; hydrogen bond O8-H···O11 2.00 Å", "relative_energy_ev": 0.052}
{"conformer": "3", "shape": "C1-C2-C4-C5 -74°; C5-C6-C7-O8 -175°; C6-C7-O8-H37 -167°; C6-C7-C9-C10 -162°; C7-C9-C10-O11 -46°; hydrogen bond O8-H···O11 2.27 Å", "relative_energy_ev": 0.075}
{"conformer": "4", "shape": "C1-C2-C4-C5 -170°; C5-C6-C7-O8 -177°; C6-C7-O8-H37 -176°; C6-C7-C9-C10 -57°; C7-C9-C10-O11 -64°; hydrogen bond O11-H···O8 2.02 Å", "relative_energy_ev": 0.242}
{"conformer": "5", "shape": "C1-C2-C4-C5 -170°; C5-C6-C7-O8 -176°; C6-C7-O8-H37 -167°; C6-C7-C9-C10 -161°; C7-C9-C10-O11 -46°; hydrogen bond O8-H···O11 2.21 Å", "relative_energy_ev": 0.246}